# Geometry (computed, gas phase, Å, at the energy minimum)

23
C9H12OS
H 2.2825 -4.7346 -1.7507
C -0.2765 1.7881 0.1830
H -0.3447 3.8747 -0.1635
C 0.6425 1.4657 -0.8833
H 0.0494 -0.9741 0.3164
H 0.9943 2.2981 -1.4802
H -2.8549 2.7800 3.1304
H 1.1674 -5.8499 -0.9481
C 1.2391 -2.1916 -0.9048
H -0.6428 0.9789 0.8021
H -2.7181 1.5808 1.8260
C 1.0921 0.2262 -1.1874
C -1.6278 3.4089 1.5166
C -0.6928 3.0433 0.4377
S 0.9277 -3.6803 -0.0613
H -1.3748 1.8157 2.9389
H 1.9174 -2.2536 -1.7494
C 1.2674 -4.8583 -1.3814
H 0.5535 -4.7470 -2.1926
H 1.7865 0.1312 -2.0144
O -1.9437 4.5751 1.6740
C -2.1806 2.3261 2.4118
C 0.7368 -1.0036 -0.5199
SMILES: CS/C=C/C=C\C=C\C(C)=O

18
C7H7BrO3
Br 4.2395 1.5499 -0.7137
C -0.1630 0.2374 -0.9676
O 1.4856 1.8841 -0.6587
O -1.8196 -0.1761 0.7352
H 2.6953 3.4398 -0.2782
H -0.7180 1.0955 -1.3451
C 0.9789 0.7386 -0.1166
C -2.2220 -2.3702 0.6618
H -3.1937 -0.9443 2.0777
H -2.6338 -3.3369 0.8883
H 0.2801 -0.2608 -1.8305
C 2.6274 2.3908 -0.0277
C -2.5264 -1.2043 1.2778
O 1.4129 0.2265 0.8721
C -1.2491 -2.0456 -0.3387
H 2.6130 2.2004 1.0382
C -1.0435 -0.7094 -0.2481
H -0.7636 -2.7155 -1.0260
SMILES: O=C(Cc1ccco1)OCBr

27
C10H12N2O3
C 0.1342 0.2544 -1.6025
H -1.4193 -3.7801 -0.2519
H -2.7833 -0.4884 -0.0638
O -0.7166 -2.0832 1.7905
H -2.7465 -2.6324 -0.5614
H 1.5114 -0.8199 0.4703
C 1.0982 2.3618 -0.6101
C 2.3803 0.9176 1.3827
O -2.8443 -2.5113 1.8369
O 0.2160 -2.4918 -1.5072
C 2.5118 2.3034 1.3378
C 0.9679 0.9773 -0.5741
C 1.8711 3.0253 0.3393
C -1.7330 -2.7429 -0.1904
H -1.5156 0.4511 0.7484
N -0.8954 -0.5758 -0.9896
N -1.7695 -2.4104 1.2683
H 1.9648 4.1014 0.3010
C 1.6145 0.2568 0.4314
H -0.3552 0.9772 -2.2572
H -2.2116 1.0090 -0.7803
H 2.8748 0.3523 2.1598
H 0.5931 2.9257 -1.3844
C -0.7014 -1.9163 -0.9464
C -1.9034 0.1289 -0.2192
H 3.1070 2.8153 2.0804
H 0.7501 -0.4052 -2.2084
SMILES: CN(Cc1ccccc1)C(=O)C[N+](=O)[O-]